# Conformers (computed, gas phase, atoms numbered as in the SMILES, hydrogens last, from a machine-learned potential, ±0.1 kcal/mol)

## CC(=O)Cc1cccc(/C=C/[C@@H]2CO2)c1

conformer	shape	ΔE (kcal/mol)
1	C1-C2-C4-C5 -76°; C2-C4-C5-C6 119°; C8-C9-C10-C11 -171°; C10-C11-C12-C13 69°	0.00
2	C1-C2-C4-C5 75°; C2-C4-C5-C6 66°; C8-C9-C10-C11 3°; C10-C11-C12-C13 69°	0.23
3	C1-C2-C4-C5 71°; C2-C4-C5-C6 70°; C8-C9-C10-C11 11°; C10-C11-C12-C13 70°	0.25
4	C1-C2-C4-C5 -75°; C2-C4-C5-C6 -69°; C8-C9-C10-C11 -168°; C10-C11-C12-C13 69°	0.26
5	C1-C2-C4-C5 62°; C2-C4-C5-C6 62°; C8-C9-C10-C11 163°; C10-C11-C12-C13 66°	0.46

## CC(=O)Cc1cccc(/C=C\[C@@H]2CO2)c1

conformer	shape	ΔE (kcal/mol)
1	C1-C2-C4-C5 -55°; C2-C4-C5-C6 -84°; C8-C9-C10-C11 141°; C10-C11-C12-C13 176°	0.00
2	C1-C2-C4-C5 77°; C2-C4-C5-C6 69°; C8-C9-C10-C11 143°; C10-C11-C12-C13 -175°	0.24
3	C1-C2-C4-C5 76°; C2-C4-C5-C6 -109°; C8-C9-C10-C11 -42°; C10-C11-C12-C13 -167°	0.53
4	C1-C2-C4-C5 63°; C2-C4-C5-C6 65°; C8-C9-C10-C11 -37°; C10-C11-C12-C13 -177°	0.77
5	C1-C2-C4-C5 -168°; C2-C4-C5-C6 -83°; C8-C9-C10-C11 144°; C10-C11-C12-C13 -179°	1.00

## CC(=O)Cc1cccc(/C=C/F)c1

conformer	shape	ΔE (kcal/mol)
1	C1-C2-C4-C5 -79°; C2-C4-C5-C6 115°; C8-C9-C10-C11 -163°	0.00
2	C1-C2-C4-C5 -76°; C2-C4-C5-C6 114°; C8-C9-C10-C11 13°	0.22
3	C1-C2-C4-C5 76°; C2-C4-C5-C6 67°; C8-C9-C10-C11 -17°	0.27
4	C1-C2-C4-C5 65°; C2-C4-C5-C6 -111°; C8-C9-C10-C11 20°	0.34
5	C1-C2-C4-C5 64°; C2-C4-C5-C6 68°; C8-C9-C10-C11 21°	0.35